# Reaction enthalpies from bond strengths (calculated, gas phase, 298.15 K, bond dissociation enthalpies in kJ/mol, ±2 kJ/mol)

NCNCC(F)(F)F + Br → NBr + CNCC(F)(F)F
Broken: N-C in NCNCC(F)(F)F 342, Br-H in Br 365
Formed: N-Br in NBr 218, C-H in CNCC(F)(F)F 390
ΔH = 707 - 608 = 99 kJ/mol

CP(C)CCl + Br → CP(CCl)CBr + [H][H]
Broken: C-H in CP(C)CCl 413, Br-H in Br 365
Formed: C-Br in CP(CCl)CBr 276, H-H in [H][H] 435
ΔH = 778 - 711 = 67 kJ/mol

C#CCOCC(C)(C)C + C → C#CCOCC + CC(C)C
Broken: C-C in C#CCOCC(C)(C)C 358, C-H in C 438
Formed: C-C in C#CCOCC 369, C-H in CC(C)C 405
ΔH = 796 - 774 = 22 kJ/mol